**Electron affinities of radicals, computed (gas phase, 298.15 K, ±0.5 kcal/mol)**

| radical | anion | electron affinity (kcal/mol) |
| --- | --- | --- |
| [CH2]S(=O)(=O)C=CC=CN | [CH2-]S(=O)(=O)C=CC=CN | 50.2 |
| CS(=O)(=O)C=CC=C[NH] | CS(=O)(=O)C=CC=C[NH-] | 59.4 |
| CSC=CC=C[NH] | CSC=CC=C[NH-] | 35.7 |
| [NH]C=CC=CCC(=O)O | [NH-]C=CC=CCC(=O)O | 37.1 |
| NC=CC=C[CH]C(=O)O | NC=CC=C[CH-]C(=O)O | 37.9 |
| NC=CC=CCC([O])=O | NC=CC=CCC(=O)[O-] | 85.1 |
| [NH]C=CC=COC(F)(F)F | [NH-]C=CC=COC(F)(F)F | 41.9 |